Calculated bond lengths and angles (isolated molecules, atoms numbered as in the SMILES, hydrogens last)

N[C@@]1(C(F)(F)F)CC[C@H]2CC[C@]2(NCc2nc(C(=O)O)n[nH]2)O1:

bond: length (Å)
- N1-C2: 1.454
- C2-C3: 1.539
- C3-F4: 1.333
- C3-F5: 1.330
- C3-F6: 1.342
- C2-C7: 1.552
- C7-C8: 1.543
- C8-C9: 1.506
- C9-C10: 1.545
- C10-C11: 1.566
- C11-C12: 1.538
- C12-N13: 1.448
- N13-C14: 1.465
- C14-C15: 1.493
- C15:N16: 1.320
- N16:C17: 1.365
- C17-C18: 1.489
- C18=O19: 1.195
- C18-O20: 1.344
- C17:N21: 1.320
- N21:N22: 1.346
- C12-O23: 1.427
- O23-C2: 1.420
- C12-C9: 1.514
- N22:C15: 1.341
- N1-H24: 1.012
- N1-H25: 1.014
- C7-H26: 1.090
- C7-H27: 1.090
- C8-H28: 1.089
- C8-H29: 1.090
- C9-H30: 1.094
- C10-H31: 1.086
- C10-H32: 1.086
- C11-H33: 1.087
- C11-H34: 1.087
- N13-H35: 1.012
- C14-H36: 1.091
- C14-H37: 1.091
- O20-H38: 0.969
- N22-H39: 1.005

angle: value (degrees)
- N1-C2-C3: 110.6
- N1-C2-C7: 108.9
- N1-C2-O23: 109.0
- C3-C2-C7: 108.3
- C3-C2-O23: 102.7
- C7-C2-O23: 117.1
- C2-C3-F4: 111.3
- C2-C3-F5: 112.6
- C2-C3-F6: 109.9
- F4-C3-F5: 108.0
- F4-C3-F6: 107.3
- F5-C3-F6: 107.6
- C2-C7-C8: 115.8
- C7-C8-C9: 102.4

N[C@@]1(C(F)(F)F)CCS[C@@H](Cl)[C@@H]1O:

bond: length (Å)
- N1-C2: 1.454
- C2-C3: 1.543
- C3-F4: 1.343
- C3-F5: 1.329
- C3-F6: 1.345
- C2-C7: 1.533
- C7-C8: 1.520
- C8-S9: 1.809
- S9-C10: 1.804
- C10-Cl11: 1.789
- C10-C12: 1.527
- C12-O13: 1.411
- C12-C2: 1.538
- N1-H14: 1.012
- N1-H15: 1.012
- C7-H16: 1.091
- C7-H17: 1.089
- C8-H18: 1.087
- C8-H19: 1.089
- C10-H20: 1.084
- C12-H21: 1.094
- O13-H22: 0.962

angle: value (degrees)
- N1-C2-C3: 109.4
- N1-C2-C7: 107.5
- N1-C2-C12: 106.2
- C3-C2-C7: 110.4
- C3-C2-C12: 113.2
- C7-C2-C12: 110.0
- C2-C3-F4: 113.5
- C2-C3-F5: 112.9
- C2-C3-F6: 109.8
- F4-C3-F5: 107.1
- F4-C3-F6: 106.4
- F5-C3-F6: 106.6
- C2-C7-C8: 115.5
- C7-C8-S9: 112.0